**Calculated vibrations (gas phase, harmonic)**

**O=Cn1nnc(S(=O)(=O)N[C@]23CCO[C@@H]2CCCNC3)n1, C10H16N6O4S**

Vibrational wavenumbers, cm⁻¹: 32, 38, 66, 77, 102, 125, 133, 142, 152, 198, 209, 228, 233, 243, 278, 298, 324, 342, 369, 387, 406, 427, 459, 488, 524, 542, 552, 579, 611, 624, 656, 684, 713, 749, 755, 794, 808, 820, 829, 855, 893, 944, 954, 991, 1000, 1012, 1024, 1032, 1040, 1057, 1076, 1095, 1100, 1133, 1164, 1170, 1188, 1196, 1203, 1209, 1232, 1239, 1254, 1260, 1283, 1313, 1319, 1334, 1341, 1353, 1360, 1376, 1388, 1391, 1394, 1406, 1409, 1422, 1438, 1455, 1480, 1492, 1493, 1496, 1499, 1510, 1517, 1537, 1826, 2944, 2974, 2975, 3040, 3041, 3066, 3072, 3079, 3080, 3092, 3095, 3124, 3127, 3165, 3535, 3569
Zero-point energy: 184.6 kcal/mol
Entropy at 298.15 K (vibrations below 60 cm^-1 counted as 60): 573.2 J/(mol K)
Rotational constants (GHz): 0.421, 0.267, 0.218

**O=Cn1nncc1OCCCC(=O)n1cccc1, C11H12N4O3**

Vibrational wavenumbers, cm⁻¹: 15, 24, 51, 68, 82, 111, 123, 145, 160, 198, 227, 258, 272, 315, 332, 400, 435, 473, 520, 528, 596, 611, 631, 682, 702, 720, 722, 761, 774, 799, 823, 849, 877, 883, 902, 908, 940, 960, 991, 1019, 1029, 1060, 1072, 1086, 1099, 1106, 1125, 1144, 1159, 1216, 1243, 1281, 1292, 1305, 1312, 1331, 1357, 1374, 1386, 1397, 1405, 1425, 1450, 1481, 1494, 1499, 1517, 1526, 1590, 1627, 1763, 1801, 3029, 3064, 3066, 3085, 3089, 3119, 3163, 3249, 3263, 3292, 3294, 3298
Zero-point energy: 145.6 kcal/mol
Entropy at 298.15 K (vibrations below 60 cm^-1 counted as 60): 533.6 J/(mol K)
Rotational constants (GHz): 0.604, 0.345, 0.294

**O=Cn1nnnc1C(=O)Cc1ccncc1NO, C9H8N6O3**

Vibrational wavenumbers, cm⁻¹: 24, 38, 66, 95, 114, 141, 152, 185, 189, 208, 234, 249, 286, 342, 348, 415, 424, 464, 540, 558, 579, 607, 621, 656, 698, 724, 755, 767, 796, 830, 841, 875, 920, 940, 960, 988, 989, 1015, 1030, 1046, 1077, 1099, 1153, 1188, 1208, 1225, 1257, 1274, 1287, 1322, 1340, 1351, 1404, 1414, 1452, 1460, 1479, 1492, 1528, 1538, 1626, 1646, 1757, 1820, 3070, 3120, 3137, 3156, 3179, 3198, 3504, 3643
Zero-point energy: 116.0 kcal/mol
Entropy at 298.15 K (vibrations below 60 cm^-1 counted as 60): 516.5 J/(mol K)
Rotational constants (GHz): 0.935, 0.256, 0.230

**O=Cn1nnnc1C(F)(F)F, C3HF3N4O**

Vibrational wavenumbers, cm⁻¹: 62, 100, 140, 165, 225, 244, 351, 400, 415, 528, 564, 583, 714, 762, 769, 817, 967, 1018, 1062, 1142, 1175, 1223, 1250, 1324, 1334, 1397, 1467, 1582, 1826, 3086
Zero-point energy: 38.2 kcal/mol
Entropy at 298.15 K (vibrations below 60 cm^-1 counted as 60): 393.1 J/(mol K)
Rotational constants (GHz): 1.619, 1.184, 0.777

**O=Cn1nnnc1F, C2HFN4O**

Vibrational wavenumbers, cm⁻¹: 107, 179, 228, 335, 448, 491, 706, 720, 743, 824, 964, 1020, 1105, 1166, 1306, 1340, 1398, 1490, 1638, 1825, 3079
Zero-point energy: 30.2 kcal/mol
Entropy at 298.15 K (vibrations below 60 cm^-1 counted as 60): 332.9 J/(mol K)
Rotational constants (GHz): 3.943, 2.177, 1.403

**O=Cn1nnnc1OC(=O)OB(O)c1ncno1, C5H3BN6O6**

Vibrational wavenumbers, cm⁻¹: 35, 40, 43, 59, 89, 113, 126, 154, 199, 211, 228, 257, 284, 310, 404, 443, 450, 544, 564, 593, 657, 706, 715, 742, 757, 776, 793, 820, 832, 918, 922, 958, 970, 976, 1015, 1016, 1054, 1106, 1166, 1172, 1208, 1260, 1280, 1311, 1340, 1357, 1397, 1441, 1472, 1516, 1590, 1605, 1808, 1863, 3100, 3278, 3723
Zero-point energy: 76.9 kcal/mol
Entropy at 298.15 K (vibrations below 60 cm^-1 counted as 60): 518.8 J/(mol K)
Rotational constants (GHz): 0.654, 0.358, 0.272